**Isomers, computed (gas phase, 298.15 K)**

C13H20 (±0.2 kcal/mol)

isomer: ΔH relative to the lowest isomer listed (kcal/mol)
- C=C(C)[C@@H]1C=C[C@@H](C(C)(C)C)C=C1: 0.1
- C=C(C)[C@@H]1C=C[C@H](C(C)(C)C)C=C1: 0.0

C18H29N3O2 (±1 kcal/mol)

- C=C[C@H]1C[C@@H](O)C[C@@H](Cc2cnncc2OCC)[C@H]1NC(C)C: 44.6
- CC(C)(C)[C@H]1CCC[C@H]2C[C@@H](OC(=O)NNc3cc[nH]c3)[C@@H]2C1: 27.9
- CN(C)[C@H]1CCC[C@@H]([C@H](CO)NC(=O)Nc2ccccc2)CC1: 0.0

C12H16N2O2 (±0.3 kcal/mol)

- CC(C)(C)c1cccc(C(N)=O)c1/C=N\O: 0.1
- CC(C)(C)c1cccc(C(N)=O)c1/C=N/O: 0.0

C13H16O5 (±0.8 kcal/mol)

- COC(=O)[C@H](O)CC(=O)Cc1ccc(OC)cc1: 14.9
- COc1ccc(CC(=O)OC(=O)CCCO)cc1: 8.6
- COc1ccc([C@H](COC(C)=O)OC(C)=O)cc1: 0.0

C3H10N2O3S (±0.4 kcal/mol)

- COCNS(=O)(=O)CN: 15.6
- NCNS(=O)(=O)CCO: 7.1
- NCCS(=O)(=O)NCO: 6.2
- CS(=O)(=O)[C@](N)(O)CN: 0.0

C10H9NO3 (±0.2 kcal/mol)

- CC#C/C=N/OC(=O)Cc1ccco1: 1.2
- CC#C/C=N\OC(=O)Cc1ccco1: 0.0

C5H6ClFS (±0.18 kcal/mol)

- C=C[C@H](F)S/C=C/Cl: 1.2
- C=C[C@H](F)S/C=C\Cl: 0.0

C4H11BS (±0.3 kcal/mol)

- CCBCSC: 26.5
- CSCB(C)C: 10.9
- CC(C)CBS: 0.0